Acidities, computed (gas phase, 298.15 K, ±2 kJ/mol):

**CC(CC(N)=O)N(C)C**

{"ion_formed": "CC(CC([NH-])=O)N(C)C", "atom": "N", "deprotonation_enthalpy_kj_per_mol": 1509.1}
{"ion_formed": "CC([CH-]C(N)=O)N(C)C", "atom": "C", "deprotonation_enthalpy_kj_per_mol": 1551.6}

**C=Cc1cccc(S(=O)(=O)NCC(F)(F)F)c1**

{"ion_formed": "C=Cc1cccc(S(=O)(=O)[N-]CC(F)(F)F)c1", "atom": "N", "deprotonation_enthalpy_kj_per_mol": 1389.1}

**CC(=O)NCS(=O)(=O)NCF**

{"ion_formed": "CC(=O)NCS(=O)(=O)[N-]CF", "atom": "N", "deprotonation_enthalpy_kj_per_mol": 1379.7}
{"ion_formed": "CC(=O)[N-]CS(=O)(=O)NCF", "atom": "N", "deprotonation_enthalpy_kj_per_mol": 1417.8}
{"ion_formed": "CC(=O)N[CH-]S(=O)(=O)NCF", "atom": "C", "deprotonation_enthalpy_kj_per_mol": 1482.8}
{"ion_formed": "[CH2-]C(=O)NCS(=O)(=O)NCF", "atom": "C", "deprotonation_enthalpy_kj_per_mol": 1488.7}

**OOCC(O)CC1CC1**

{"ion_formed": "[O-]OCC(O)CC1CC1", "atom": "O", "deprotonation_enthalpy_kj_per_mol": 1474.3}
{"ion_formed": "[O-]C(COO)CC1CC1", "atom": "O", "deprotonation_enthalpy_kj_per_mol": 1475.4}